Computed heats of reaction (isolated molecules, 298.15 K, machine-learned potential, ±0.8 kcal/mol):

{"reaction": "OB(O)C(=S)Cc1ccncc1 + C -> CC(=S)B(O)O + Cc1ccncc1", "type": "exchange of groups with methane", "reaction_enthalpy_kcal_per_mol": 1.7, "gibbs_energy_of_reaction_kcal_per_mol": -1.6, "log10_k": 1.2}
{"reaction": "COC(=O)c1ccc(P(C)(C)=O)cc1 + ClCl -> CP(C)(=O)c1ccc(C(=O)OCCl)cc1 + Cl", "type": "chlorination of a saturated carbon", "reaction_enthalpy_kcal_per_mol": -27.9, "gibbs_energy_of_reaction_kcal_per_mol": -26.9, "log10_k": 19.7}